# Enthalpies of isomers (calculated, isolated molecules, 298.15 K)

## C15H22O2 (±3 kJ/mol)

isomer	ΔH relative to the lowest isomer listed (kJ/mol)
CCO[C@H]1CC[C@@H](OCc2ccccc2)CC1	0
C=C[C@@]12C[C@@H]1CC[C@@H]2C[C@@H]1CC[C@@H](C=O)OC1	125

## C11H22F2N2 (±1 kJ/mol)

isomer	ΔH relative to the lowest isomer listed (kJ/mol)
C[C@@H](CC(F)F)[C@H]1CNCC[C@@H]1N(C)C	0
C[C@@H](CC(F)F)[C@@H]1CNCC[C@H]1N(C)C	2
C[C@@H](CC(F)F)[C@H]1CNCC[C@H]1N(C)C	19
C[C@@H](CC(F)F)[C@@H]1CNCC[C@@H]1N(C)C	23

## C8H10N2 (±1.9 kJ/mol)

isomer	ΔH relative to the lowest isomer listed (kJ/mol)
N#CC1(C#N)CCCCC1	0
C=Cc1nccnc1CC	35
c1nc2c([nH]1)[C@@H]1CCC[C@H]21	132

## C11H11F3N6OS (±4 kJ/mol)

isomer	ΔH relative to the lowest isomer listed (kJ/mol)
N#C[C@@]1(C(F)(F)F)SC[C@@H]2C[C@@H](C(=O)Nc3nn[nH]n3)C[C@@H]21	0
CN(CC(=O)c1csc(CNC(F)(F)F)n1)c1nccnn1	17

## C15H25NOS (±1.2 kJ/mol)

isomer	ΔH relative to the lowest isomer listed (kJ/mol)
O=C(NC1CCCC1)[C@@H]1CC[C@H]2CCSC[C@H]2C1	0
O=C(NC1CCCC1)[C@@H]1CC[C@@H]2CCSC[C@@H]2C1	2
O=C(NC1CCCC1)[C@@H]1CC[C@H]2CCSC[C@@H]2C1	13
O=C(NC1CCCC1)[C@@H]1CC[C@@H]2CCSC[C@H]2C1	18

## C9H15ClO (±2 kJ/mol)

isomer	ΔH relative to the lowest isomer listed (kJ/mol)
C=C(C)CC[C@@H](Cl)CC(C)=O	0
CC(=O)CC(C)(C)C1(Cl)CC1	40

## C16H25N3O (±1.3 kJ/mol)

isomer	ΔH relative to the lowest isomer listed (kJ/mol)
OC[C@@H]1[C@@H](Cc2ccnnc2)CC[C@@H]2CCNCC[C@@H]21	0
OC[C@@H]1[C@@H](Cc2ccnnc2)CC[C@@H]2CCNCC[C@H]21	0
OC[C@@H]1[C@@H](Cc2ccnnc2)CC[C@H]2CCNCC[C@H]21	2
OC[C@@H]1[C@H](Cc2ccnnc2)CC[C@@H]2CCNCC[C@@H]21	14

## C9H8ClFO (±0.9 kJ/mol)

isomer	ΔH relative to the lowest isomer listed (kJ/mol)
O/C(=C\c1ccc(Cl)cc1)CF	0
O/C(=C/c1ccc(Cl)cc1)CF	12